Isomers, computed (isolated molecules, 298.15 K):

C10H19O4P (±1 kJ/mol):

| isomer | enthalpy above the lowest of these (kJ/mol) |
| --- | --- |
| COC(=O)[C@H](O)[P@](C)[C@@H]1CC[C@@H](O)CC1 | 1.8 |
| COC(=O)[C@H](O)[P@@](C)[C@@H]1CC[C@H](O)CC1 | 1.3 |
| COC(=O)[C@H](O)[P@](C)[C@@H]1CC[C@H](O)CC1 | 14.4 |
| COC(=O)[C@H](O)[P@@](C)[C@@H]1CC[C@@H](O)CC1 | 0.0 |

C6H11NOS (±0.8 kJ/mol):

| isomer | enthalpy above the lowest of these (kJ/mol) |
| --- | --- |
| C=CCN/C=C\[S@](C)=O | 0.0 |
| C=CCN/C=C/[S@](C)=O | 6.2 |

C11H12O2 (±1 kJ/mol):

| isomer | enthalpy above the lowest of these (kJ/mol) |
| --- | --- |
| C=COC/C=C/Oc1ccccc1 | 2.3 |
| C=COC/C=C\Oc1ccccc1 | 0.0 |

C16H19N7O (±4 kJ/mol):

| isomer | enthalpy above the lowest of these (kJ/mol) |
| --- | --- |
| CN([C@H]1CCc2cn[nH]c2C1)[C@H](Cc1nnno1)c1ccncc1 | 259.6 |
| O=C(Nc1ccc2nncnc2c1)[C@]12CNCN[C@H]1N[C@@H]1CC[C@@H]12 | 131.1 |
| CCc1nn[nH]c1Cc1[nH]ccc1/N=N/c1ncccc1CCO | 186.6 |
| CN(c1ncncn1)[C@H](CCO)[C@H](c1ccncc1)c1c[nH]cn1 | 0.0 |

C4H6BrNO (±0.7 kJ/mol):

| isomer | enthalpy above the lowest of these (kJ/mol) |
| --- | --- |
| CC(=O)[C@H]1C[N@@]1Br | 9.8 |
| CC(=O)[C@H]1C[N@]1Br | 0.0 |

C8H14N2O2 (±0.9 kJ/mol):

| isomer | enthalpy above the lowest of these (kJ/mol) |
| --- | --- |
| O=CN1[C@H](O)N[C@H]2CCCC[C@H]21 | 0.0 |
| O=CN1[C@H]2CCCC[C@@H]2N[C@H]1O | 8.7 |
| O=CN1[C@H]2CCCC[C@H]2N[C@H]1O | 6.0 |
| O=CN1[C@H](O)N[C@@H]2CCCC[C@H]21 | 14.5 |

C13H20ClF3O2S (±1.3 kJ/mol):

| isomer | enthalpy above the lowest of these (kJ/mol) |
| --- | --- |
| CO[C@H]1C[C@H]2[C@H](COC[C@H]2Cl)[C@H](C)C[C@@H]1SC(F)(F)F | 0.2 |
| CO[C@H]1C[C@@H]2[C@H](COC[C@@H]2Cl)[C@H](C)C[C@H]1SC(F)(F)F | 1.5 |
| CO[C@H]1C[C@H]2[C@H](COC[C@@H]2Cl)[C@@H](C)C[C@@H]1SC(F)(F)F | 2.3 |
| CO[C@H]1C[C@H]2[C@@H](COC[C@H]2Cl)[C@@H](C)C[C@@H]1SC(F)(F)F | 0.0 |

C11H18OSi (±1 kJ/mol):

| isomer | enthalpy above the lowest of these (kJ/mol) |
| --- | --- |
| C[Si](C)(C)[C@H]1CC[C@@H]1c1ccco1 | 0.0 |
| C[Si](C)(C)[C@H]1CC[C@H]1c1ccco1 | 2.0 |